Enthalpies of homolysis, calculated (isolated molecules, 298.15 K, ±0.6 kcal/mol):

CC(=O)Oc1ccc2ccc(C(N)=O)nc2c1

bond	radicals formed	enthalpy of homolysis (kcal/mol)
C-C	[CH3] + NC(=O)c1ccc2ccc(O[C]=O)cc2n1	93.6
C-O	C[C]=O + NC(=O)c1ccc2ccc([O])cc2n1	76.0
C-O	CC([O])=O + NC(=O)c1ccc2cc[c]cc2n1	100.2
C-C	CC(=O)Oc1ccc2cc[c]nc2c1 + N[C]=O	99.0
C-N	CC(=O)Oc1ccc2ccc([C]=O)nc2c1 + [NH2]	104.9
C-H	[CH2]C(=O)Oc1ccc2ccc(C(N)=O)nc2c1 + [H]	98.5
C-H	CC(=O)Oc1[c]cc2ccc(C(N)=O)nc2c1 + [H]	114.2
C-H	CC(=O)Oc1c[c]c2ccc(C(N)=O)nc2c1 + [H]	113.5
C-H	CC(=O)Oc1ccc2[c]cc(C(N)=O)nc2c1 + [H]	112.7
C-H	CC(=O)Oc1ccc2c[c]c(C(N)=O)nc2c1 + [H]	115.9
N-H	CC(=O)Oc1ccc2ccc(C([NH])=O)nc2c1 + [H]	116.1
C-H	CC(=O)Oc1[c]c2nc(C(N)=O)ccc2cc1 + [H]	115.6

CC(=O)Oc1ccc2ccc(C)cc2n1

bond	radicals formed	enthalpy of homolysis (kcal/mol)
C-C	[CH3] + Cc1ccc2ccc(O[C]=O)nc2c1	91.8
C-O	C[C]=O + Cc1ccc2ccc([O])nc2c1	79.9
C-O	CC([O])=O + Cc1ccc2cc[c]nc2c1	97.8
C-C	CC(=O)Oc1ccc2cc[c]cc2n1 + [CH3]	103.9
C-H	[CH2]C(=O)Oc1ccc2ccc(C)cc2n1 + [H]	98.5
C-H	CC(=O)Oc1[c]cc2ccc(C)cc2n1 + [H]	114.3
C-H	CC(=O)Oc1c[c]c2ccc(C)cc2n1 + [H]	113.0
C-H	CC(=O)Oc1ccc2[c]cc(C)cc2n1 + [H]	112.9
C-H	CC(=O)Oc1ccc2c[c]c(C)cc2n1 + [H]	112.9
C-H	[CH2]c1ccc2ccc(OC(C)=O)nc2c1 + [H]	89.3
C-H	CC(=O)Oc1ccc2ccc(C)[c]c2n1 + [H]	115.0

CC(=O)Oc1ccc2ccc(C3CC3)cc2n1

bond	radicals formed	enthalpy of homolysis (kcal/mol)
C-C	[CH3] + O=[C]Oc1ccc2ccc(C3CC3)cc2n1	91.9
C-O	C[C]=O + [O]c1ccc2ccc(C3CC3)cc2n1	80.0
C-O	CC([O])=O + [c]1ccc2ccc(C3CC3)cc2n1	97.8
C-C	CC(=O)Oc1ccc2cc[c]cc2n1 + [CH]1CC1	113.3
C-H	[CH2]C(=O)Oc1ccc2ccc(C3CC3)cc2n1 + [H]	98.5
C-H	CC(=O)Oc1[c]cc2ccc(C3CC3)cc2n1 + [H]	114.3
C-H	CC(=O)Oc1c[c]c2ccc(C3CC3)cc2n1 + [H]	113.0
C-H	CC(=O)Oc1ccc2[c]cc(C3CC3)cc2n1 + [H]	112.8
C-H	CC(=O)Oc1ccc2c[c]c(C3CC3)cc2n1 + [H]	112.4
C-H	CC(=O)Oc1ccc2ccc([C]3CC3)cc2n1 + [H]	97.1
C-H	CC(=O)Oc1ccc2ccc(C3[CH]C3)cc2n1 + [H]	108.3
C-H	CC(=O)Oc1ccc2ccc(C3CC3)[c]c2n1 + [H]	114.8

CC(=O)Oc1ccc2ccc(C=O)nc2c1

bond	radicals formed	enthalpy of homolysis (kcal/mol)
C-C	[CH3] + O=[C]Oc1ccc2ccc(C=O)nc2c1	93.7
C-O	C[C]=O + [O]c1ccc2ccc(C=O)nc2c1	76.3
C-O	CC([O])=O + O=Cc1ccc2cc[c]cc2n1	100.2
C-C	CC(=O)Oc1ccc2cc[c]nc2c1 + [CH]=O	93.2
C-H	[CH2]C(=O)Oc1ccc2ccc(C=O)nc2c1 + [H]	98.5
C-H	CC(=O)Oc1[c]cc2ccc(C=O)nc2c1 + [H]	114.2
C-H	CC(=O)Oc1c[c]c2ccc(C=O)nc2c1 + [H]	113.5
C-H	CC(=O)Oc1ccc2[c]cc(C=O)nc2c1 + [H]	112.7
C-H	CC(=O)Oc1ccc2c[c]c(C=O)nc2c1 + [H]	115.5
C-H	CC(=O)Oc1ccc2ccc([C]=O)nc2c1 + [H]	93.5
C-H	CC(=O)Oc1[c]c2nc(C=O)ccc2cc1 + [H]	117.3

CC(=O)Oc1ccc2ccc(CN)nc2c1

bond	radicals formed	enthalpy of homolysis (kcal/mol)
C-C	[CH3] + NCc1ccc2ccc(O[C]=O)cc2n1	93.3
C-O	C[C]=O + NCc1ccc2ccc([O])cc2n1	75.6
C-O	CC([O])=O + NCc1ccc2cc[c]cc2n1	100.1
C-C	CC(=O)Oc1ccc2cc[c]nc2c1 + [CH2]N	91.7
C-N	[CH2]c1ccc2ccc(OC(C)=O)cc2n1 + [NH2]	74.8
C-H	[CH2]C(=O)Oc1ccc2ccc(CN)nc2c1 + [H]	99.1
C-H	CC(=O)Oc1[c]cc2ccc(CN)nc2c1 + [H]	114.2
C-H	CC(=O)Oc1c[c]c2ccc(CN)nc2c1 + [H]	113.1
C-H	CC(=O)Oc1ccc2[c]cc(CN)nc2c1 + [H]	112.3
C-H	CC(=O)Oc1ccc2c[c]c(CN)nc2c1 + [H]	112.9
C-H	CC(=O)Oc1ccc2ccc([CH]N)nc2c1 + [H]	75.1
N-H	CC(=O)Oc1ccc2ccc(C[NH])nc2c1 + [H]	99.8
C-H	CC(=O)Oc1[c]c2nc(CN)ccc2cc1 + [H]	115.9

CC(=O)Oc1ccc2ccc(CO)cc2n1

bond	radicals formed	enthalpy of homolysis (kcal/mol)
C-C	[CH3] + O=[C]Oc1ccc2ccc(CO)cc2n1	92.0
C-O	C[C]=O + [O]c1ccc2ccc(CO)cc2n1	80.2
C-O	CC([O])=O + OCc1ccc2cc[c]nc2c1	97.9
C-C	CC(=O)Oc1ccc2cc[c]cc2n1 + [CH2]O	99.8
C-O	[CH2]c1ccc2ccc(OC(C)=O)nc2c1 + [OH]	80.9
C-H	[CH2]C(=O)Oc1ccc2ccc(CO)cc2n1 + [H]	98.5
C-H	CC(=O)Oc1[c]cc2ccc(CO)cc2n1 + [H]	114.3
C-H	CC(=O)Oc1c[c]c2ccc(CO)cc2n1 + [H]	113.1
C-H	CC(=O)Oc1ccc2[c]cc(CO)cc2n1 + [H]	112.9
C-H	CC(=O)Oc1ccc2c[c]c(CO)cc2n1 + [H]	113.9
C-H	CC(=O)Oc1ccc2ccc([CH]O)cc2n1 + [H]	82.5
O-H	CC(=O)Oc1ccc2ccc(C[O])cc2n1 + [H]	105.5
C-H	CC(=O)Oc1ccc2ccc(CO)[c]c2n1 + [H]	115.1

CC(=O)Oc1ccc2ccc(F)nc2c1

bond	radicals formed	enthalpy of homolysis (kcal/mol)
C-C	[CH3] + O=[C]Oc1ccc2ccc(F)nc2c1	93.6
C-O	C[C]=O + [O]c1ccc2ccc(F)nc2c1	76.4
C-O	CC([O])=O + Fc1ccc2cc[c]cc2n1	100.2
C-F	CC(=O)Oc1ccc2cc[c]nc2c1 + [F]	126.1
C-H	[CH2]C(=O)Oc1ccc2ccc(F)nc2c1 + [H]	98.5
C-H	CC(=O)Oc1[c]cc2ccc(F)nc2c1 + [H]	114.3
C-H	CC(=O)Oc1c[c]c2ccc(F)nc2c1 + [H]	113.4
C-H	CC(=O)Oc1ccc2[c]cc(F)nc2c1 + [H]	113.4
C-H	CC(=O)Oc1ccc2c[c]c(F)nc2c1 + [H]	115.2
C-H	CC(=O)Oc1[c]c2nc(F)ccc2cc1 + [H]	116.3

CC(=O)Oc1ccc2ccc(N)nc2c1

bond	radicals formed	enthalpy of homolysis (kcal/mol)
C-C	[CH3] + Nc1ccc2ccc(O[C]=O)cc2n1	92.8
C-O	C[C]=O + Nc1ccc2ccc([O])cc2n1	75.4
C-O	CC([O])=O + Nc1ccc2cc[c]cc2n1	100.0
C-N	CC(=O)Oc1ccc2cc[c]nc2c1 + [NH2]	105.3
C-H	[CH2]C(=O)Oc1ccc2ccc(N)nc2c1 + [H]	98.5
C-H	CC(=O)Oc1[c]cc2ccc(N)nc2c1 + [H]	114.4
C-H	CC(=O)Oc1c[c]c2ccc(N)nc2c1 + [H]	113.0
C-H	CC(=O)Oc1ccc2[c]cc(N)nc2c1 + [H]	112.6
C-H	CC(=O)Oc1ccc2c[c]c(N)nc2c1 + [H]	112.9
N-H	CC(=O)Oc1ccc2ccc([NH])nc2c1 + [H]	96.0
C-H	CC(=O)Oc1[c]c2nc(N)ccc2cc1 + [H]	116.0